Calculated bonds broken and formed (isolated molecules, 298.15 K, bond dissociation enthalpies in kcal/mol, ±0.5 kcal/mol)

ClC1CCO1 + water (O) → OC1(Cl)CCO1 + hydrogen ([H][H]): ΔH 8.5 kcal/mol
  broken: C-H in ClC1CCO1 95.4, O-H in water (O) 118.6
  formed: C-O in OC1(Cl)CCO1 101.4, H-H in hydrogen ([H][H]) 104.1

Nc1ncc(F)[nH]1 + hydrogen peroxide (OO) → hydroxylamine (NO) + Oc1ncc(F)[nH]1: ΔH -22.5 kcal/mol
  broken: N-C in Nc1ncc(F)[nH]1 109.5, O-O in hydrogen peroxide (OO) 50.1
  formed: N-O in hydroxylamine (NO) 63.6, C-O in Oc1ncc(F)[nH]1 118.5

O=C(O)COC(=O)O + ammonia (N) → NCOC(=O)O + formic acid (O=CO): ΔH 6.9 kcal/mol
  broken: C-C in O=C(O)COC(=O)O 89.9, N-H in ammonia (N) 107.2
  formed: C-N in NCOC(=O)O 91.8, C-H in formic acid (O=CO) 98.4

NC(=O)CNCBr + chloromethane (CCl) → methane (C) + NC(=O)C(Cl)NCBr: ΔH -6.4 kcal/mol
  broken: H-C in NC(=O)CNCBr 88.5, C-Cl in chloromethane (CCl) 83.6
  formed: H-C in methane (C) 104.7, C-Cl in NC(=O)C(Cl)NCBr 73.8